Computed enthalpies of homolysis (gas phase, 298.15 K, ±2 kJ/mol)

**CSc1ccc2nc[nH]c2c1**

bond  radicals formed               enthalpy of homolysis (kJ/mol)
C-S   [CH3] + [S]c1ccc2nc[nH]c2c1   272.5
C-S   C[S] + [c]1ccc2nc[nH]c2c1     359.8
C-H   [CH2]Sc1ccc2nc[nH]c2c1 + [H]  390.8
C-H   CSc1[c]cc2nc[nH]c2c1 + [H]    470.1
C-H   CSc1c[c]c2nc[nH]c2c1 + [H]    478.6
C-H   CSc1ccc2n[c][nH]c2c1 + [H]    484.8
N-H   CSc1ccc2c(c1)[N]C=N2 + [H]    396.2
C-H   CSc1[c]c2[nH]cnc2cc1 + [H]    477.5

**C#CC1CCC(c2ccccc2)C1**

bond  radicals formed                enthalpy of homolysis (kJ/mol)
C-C   [C]#C + [CH]1CCC(c2ccccc2)C1   509.8
C-C   C#CC1C[CH]CC1 + [c]1ccccc1     415.3
C-H   [C]#CC1CCC(c2ccccc2)C1 + [H]   557.7
C-H   C#C[C]1CCC(c2ccccc2)C1 + [H]   354.8
C-H   C#CC1[CH]CC(c2ccccc2)C1 + [H]  408.2
C-H   C#CC1C[CH]C(c2ccccc2)C1 + [H]  403.6
C-H   C#CC1CC[C](c2ccccc2)C1 + [H]   350.1
C-H   C#CC1CCC(c2[c]cccc2)C1 + [H]   469.8
C-H   C#CC1CCC(c2c[c]ccc2)C1 + [H]   470.2
C-H   C#CC1CCC(c2cc[c]cc2)C1 + [H]   472.4
C-H   C#CC1[CH]C(c2ccccc2)CC1 + [H]  407.3

**OCCC1C=CCC=C1**

bond  radicals formed           enthalpy of homolysis (kJ/mol)
C-O   [OH] + [CH2]CC1C=CCC=C1   396.1
C-C   [CH2]O + [CH2]C1C=CCC=C1  367.6
C-C   [CH2]CO + [CH]1C=CCC=C1   273.9
O-H   [O]CCC1C=CCC=C1 + [H]     442.0
C-H   O[CH]CC1C=CCC=C1 + [H]    395.6
C-H   OC[CH]C1C=CCC=C1 + [H]    420.6
C-H   OCC[C]1C=CCC=C1 + [H]     309.3
C-H   OCCC1[C]=CCC=C1 + [H]     459.2
C-H   OCCC1C=[C]CC=C1 + [H]     458.9
C-H   OCCC1C=C[CH]C=C1 + [H]    316.6

**CC1CCN(C(=O)O)C1**

bond  radicals formed             enthalpy of homolysis (kJ/mol)
C-C   [CH3] + O=C(O)N1C[CH]CC1    372.9
C-N   CC1CC[N]C1 + O=[C]O         404.2
C-O   CC1CCN([C]=O)C1 + [OH]      455.4
C-H   [CH2]C1CCN(C(=O)O)C1 + [H]  425.6
C-H   C[C]1CCN(C(=O)O)C1 + [H]    405.8
C-H   CC1[CH]CN(C(=O)O)C1 + [H]   415.8
C-H   CC1C[CH]N(C(=O)O)C1 + [H]   387.0
O-H   CC1CCN(C([O])=O)C1 + [H]    455.2
C-H   CC1[CH]N(C(=O)O)CC1 + [H]   387.3

**CC(=O)NCOC(=O)NCS**

bond  radicals formed              enthalpy of homolysis (kJ/mol)
C-C   [CH3] + O=[C]NCOC(=O)NCS     373.5
C-N   C[C]=O + [NH]COC(=O)NCS      412.4
C-N   CC([NH])=O + [CH2]OC(=O)NCS  416.8
C-O   [CH2]NC(C)=O + [O]C(=O)NCS   370.0
C-O   CC(=O)NC[O] + O=[C]NCS       427.0
C-N   CC(=O)NCO[C]=O + [NH]CS      430.3
C-N   CC(=O)NCOC([NH])=O + [CH2]S  383.6
C-S   [CH2]NC(=O)OCNC(C)=O + [SH]  289.8
C-H   [CH2]C(=O)NCOC(=O)NCS + [H]  411.8
N-H   CC(=O)[N]COC(=O)NCS + [H]    463.7
C-H   CC(=O)N[CH]OC(=O)NCS + [H]   412.4
N-H   CC(=O)NCOC(=O)[N]CS + [H]    457.3
C-H   CC(=O)NCOC(=O)N[CH]S + [H]   389.3
S-H   CC(=O)NCOC(=O)NC[S] + [H]    369.2

**C#Cc1ccc(N)cc1C(N)=O**

bond  radicals formed                enthalpy of homolysis (kJ/mol)
C-C   [C]#C + NC(=O)c1[c]ccc(N)c1    581.9
C-N   C#Cc1cc[c]cc1C(N)=O + [NH2]    443.3
C-C   C#Cc1[c]cc(N)cc1 + N[C]=O      425.5
C-N   C#Cc1ccc(N)cc1[C]=O + [NH2]    416.1
C-H   [C]#Cc1ccc(N)cc1C(N)=O + [H]   516.7
C-H   C#Cc1[c]cc(N)cc1C(N)=O + [H]   475.7
C-H   C#Cc1c[c]c(N)cc1C(N)=O + [H]   475.6
N-H   C#Cc1ccc([NH])cc1C(N)=O + [H]  384.5
C-H   C#Cc1ccc(N)[c]c1C(N)=O + [H]   483.6
N-H   C#Cc1ccc(N)cc1C([NH])=O + [H]  471.3

**O=C(O)C(CO)CCCO**

bond  radicals formed             enthalpy of homolysis (kJ/mol)
C-O   O=[C]C(CO)CCCO + [OH]       458.3
C-C   O=[C]O + OC[CH]CCCO         383.5
C-C   O=C(O)[CH]CCCO + [CH2]O     338.6
C-O   [CH2]C(CCCO)C(=O)O + [OH]   396.2
C-C   O=C(O)[CH]CO + [CH2]CCO     353.5
C-C   [CH2]C(CO)C(=O)O + [CH2]CO  375.6
C-C   [CH2]CC(CO)C(=O)O + [CH2]O  362.3
C-O   [CH2]CCC(CO)C(=O)O + [OH]   395.6
O-H   [O]C(=O)C(CO)CCCO + [H]     463.6
C-H   O=C(O)[C](CO)CCCO + [H]     386.5
C-H   O=C(O)C([CH]O)CCCO + [H]    396.2
O-H   [O]CC(CCCO)C(=O)O + [H]     449.0
C-H   O=C(O)C([CH]CCO)CO + [H]    415.5
C-H   O=C(O)C(CO)C[CH]CO + [H]    404.0
C-H   O=C(O)C(CO)CC[CH]O + [H]    392.2
O-H   [O]CCCC(CO)C(=O)O + [H]     438.3

**C#CCNC(=O)OCNC(C)=O**

bond  radicals formed                enthalpy of homolysis (kJ/mol)
C-C   [C]#C + [CH2]NC(=O)OCNC(C)=O   485.7
C-N   C#C[CH2] + CC(=O)NCOC([NH])=O  348.8
C-N   C#CC[NH] + CC(=O)NCO[C]=O      428.8
C-O   C#CCN[C]=O + CC(=O)NC[O]       422.0
C-O   C#CCNC([O])=O + [CH2]NC(C)=O   367.5
C-N   C#CCNC(=O)O[CH2] + CC([NH])=O  416.9
C-N   C#CCNC(=O)OC[NH] + C[C]=O      415.0
C-C   C#CCNC(=O)OCN[C]=O + [CH3]     372.7
C-H   [C]#CCNC(=O)OCNC(C)=O + [H]    559.7
C-H   C#C[CH]NC(=O)OCNC(C)=O + [H]   344.1
N-H   C#CC[N]C(=O)OCNC(C)=O + [H]    459.1
C-H   C#CCNC(=O)O[CH]NC(C)=O + [H]   410.9
N-H   C#CCNC(=O)OC[N]C(C)=O + [H]    463.2
C-H   C#CCNC(=O)OCNC([CH2])=O + [H]  411.7